## Conformers, calculated (isolated molecules, atoms numbered as in the SMILES, hydrogens last, machine-learned potential, ±0.1 kcal/mol)

### CSC/C=C/C(=O)CC(=O)O

conformer: shape, energy above the lowest (kcal/mol)
1: C1-S2-C3-C4 -63°; S2-C3-C4-C5 113°; C4-C5-C6-O7 -174°; C5-C6-C8-C9 70°; C6-C8-C9-O10 6°, 0.00
2: C1-S2-C3-C4 -68°; S2-C3-C4-C5 112°; C4-C5-C6-O7 2°; C5-C6-C8-C9 -166°; C6-C8-C9-O10 166°; hydrogen bond O11-H···O7 1.72 Å, 0.43
3: C1-S2-C3-C4 67°; S2-C3-C4-C5 -112°; C4-C5-C6-O7 -2°; C5-C6-C8-C9 -167°; C6-C8-C9-O10 167°; hydrogen bond O11-H···O7 1.72 Å, 0.45
4: C1-S2-C3-C4 67°; S2-C3-C4-C5 -109°; C4-C5-C6-O7 175°; C5-C6-C8-C9 -61°; C6-C8-C9-O10 134°, 0.58
5: C1-S2-C3-C4 -67°; S2-C3-C4-C5 106°; C4-C5-C6-O7 -4°; C5-C6-C8-C9 -63°; C6-C8-C9-O10 7°, 0.73

### CSC/C=C\C(=O)CC(=O)O

1: C1-S2-C3-C4 -70°; S2-C3-C4-C5 107°; C4-C5-C6-O7 -6°; C5-C6-C8-C9 -178°; C6-C8-C9-O10 179°; hydrogen bond O11-H···O7 1.71 Å, 0.00
2: C1-S2-C3-C4 -70°; S2-C3-C4-C5 104°; C4-C5-C6-O7 4°; C5-C6-C8-C9 72°; C6-C8-C9-O10 2°, 0.10
3: C1-S2-C3-C4 -68°; S2-C3-C4-C5 108°; C4-C5-C6-O7 -11°; C5-C6-C8-C9 -67°; C6-C8-C9-O10 -1°, 0.87

### C=C[C@@](N)(C#N)CC(C)=O

1: C1-C2-C3-N4 -125°; C2-C3-N4-H14 177°; C2-C3-C7-C8 179°; C3-C7-C8-C9 170°; hydrogen bond N4-H···O10 2.17 Å, 0.00
2: C1-C2-C3-N4 14°; C2-C3-N4-H14 60°; C2-C3-C7-C8 -176°; C3-C7-C8-C9 169°; hydrogen bond N4-H···O10 2.15 Å, 0.80
3: C1-C2-C3-N4 123°; C2-C3-N4-H14 52°; C2-C3-C7-C8 -179°; C3-C7-C8-C9 173°; hydrogen bond N4-H···O10 2.17 Å, 2.61
4: C1-C2-C3-N4 6°; C2-C3-N4-H14 -61°; C2-C3-C7-C8 66°; C3-C7-C8-C9 -165°; hydrogen bond N4-H···O10 2.14 Å, 2.80
5: C1-C2-C3-N4 17°; C2-C3-N4-H14 60°; C2-C3-C7-C8 -60°; C3-C7-C8-C9 180°, 2.94

### COCc1n[nH]c(CN[C@@]2(C(F)F)CCCNC2)c1[C@@H](C)CC#N

1: C1-O2-C3-C4 -67°; O2-C3-C4-N5 122°; N6-C7-C8-N9 42°; C7-C8-N9-C10 93°; C8-N9-C10-C11 77°; N9 on C10 axial; C11 on C10 equatorial, 0.00
2: C1-O2-C3-C4 -180°; O2-C3-C4-N5 121°; N6-C7-C8-N9 54°; C7-C8-N9-C10 -179°; C8-N9-C10-C11 90°; N9 on C10 equatorial; C11 on C10 axial, 3.93
3: C1-O2-C3-C4 179°; O2-C3-C4-N5 -103°; N6-C7-C8-N9 23°; C7-C8-N9-C10 -160°; C8-N9-C10-C11 -169°; N9 on C10 equatorial; C11 on C10 axial, 4.23
4: C1-O2-C3-C4 178°; O2-C3-C4-N5 126°; N6-C7-C8-N9 116°; C7-C8-N9-C10 -173°; C8-N9-C10-C11 -60°; N9 on C10 equatorial; C11 on C10 axial, 5.46
5: C1-O2-C3-C4 177°; O2-C3-C4-N5 127°; N6-C7-C8-N9 38°; C7-C8-N9-C10 96°; C8-N9-C10-C11 -62°; N9 on C10 equatorial; C11 on C10 axial, 5.64